Calculated electron affinities of radicals (gas phase, 298.15 K, machine-learned potential, ±3 kJ/mol):

radical: anion | electron affinity (kJ/mol)
CCc1cccc([N]C(=O)CC(C)=O)c1: CCc1cccc([N-]C(=O)CC(C)=O)c1 | 292.8
CCc1cccc(NC(=O)[CH]C(C)=O)c1: CCc1cccc(NC(=O)[CH-]C(C)=O)c1 | 297.1
[CH2]C(=O)CC(=O)Nc1cccc(CC)c1: [CH2-]C(=O)CC(=O)Nc1cccc(CC)c1 | 266.0